Heats of reaction (computed, isolated molecules, 298.15 K, ±0.7 kcal/mol):

reaction: type | ΔH (kcal/mol)
CCN1CCC(C)CC1=O + chlorine, ClCl ⇌ CC1CCN(C(C)Cl)C(=O)C1 + hydrogen chloride, Cl: chlorination of a saturated carbon | -31.6
N#Cc1cc(-c2ccccc2)ccn1 + nitric acid, O[N+](=O)[O-] ⇌ N#Cc1cc(-c2ccc([N+](=O)[O-])cc2)ccn1 + water, O: nitration of the aromatic ring with nitric acid | -29.0
CC(C)CNC(=O)CC1CC1 + methane, C ⇌ CC(C)CNC=O + ethylcyclopropane, CCC1CC1: exchange of groups with methane | 9.2